Calculated effects of one substituent (isolated molecules, 298.15 K, from a machine-learned potential, ±0.5 kcal/mol):

**Bond dissociation enthalpy**

substituent: molecule | product | bond dissociation enthalpy (kcal/mol)
4-methoxyphenyl: CCCc1ccc(OC)cc1 | [CH2]C + [CH2]c1ccc(OC)cc1 | 76.2
4-nitrophenyl: CCCc1ccc([N+](=O)[O-])cc1 | [CH2]C + [CH2]c1ccc([N+](=O)[O-])cc1 | 76.6
4-chlorophenyl: CCCc1ccc(Cl)cc1 | [CH2]C + [CH2]c1ccc(Cl)cc1 | 76.7
amino: CCCN | [CH2]C + [CH2]N | 81.5
methoxycarbonyl: CCCC(=O)OC | [CH2]C + [CH2]C(=O)OC | 85.6
hydroxy: 1-propanol (CCCO) | [CH2]C + [CH2]O | 85.8
2-oxopropyl: CCCCC(C)=O | [CH2]C + [CH2]CC(C)=O | 88.6
methylsulfonyl: CCCS(C)(=O)=O | [CH2]C + [CH2]S(C)(=O)=O | 92.3

**Hydration of the carbonyl group with O**

substituent: molecule | product | reaction enthalpy (kcal/mol)
acetamido: COC(=O)C(O)C(=O)CNC(C)=O | COC(=O)C(O)C(O)(O)CNC(C)=O | -12.5
acetoxy: COC(=O)C(O)C(=O)COC(C)=O | COC(=O)C(O)C(O)(O)COC(C)=O | -9.3
4-chlorophenyl: COC(=O)C(O)C(=O)Cc1ccc(Cl)cc1 | COC(=O)C(O)C(O)(O)Cc1ccc(Cl)cc1 | -8.5
chloromethyl: COC(=O)C(O)C(=O)CCCl | COC(=O)C(O)C(O)(O)CCCl | -8.4
H: COC(=O)C(O)C(C)=O | COC(=O)C(O)C(C)(O)O | -8.1
4-aminophenyl: COC(=O)C(O)C(=O)Cc1ccc(N)cc1 | COC(=O)C(O)C(O)(O)Cc1ccc(N)cc1 | -7.6

**Oxime formation with NO**

substituent: molecule | product | reaction enthalpy (kcal/mol)
4-nitrophenyl: O=CC(CS)c1ccc([N+](=O)[O-])cc1 | O=[N+]([O-])c1ccc(C(C=NO)CS)cc1 + O | -13.4
dimethylamino: CN(C)C(C=O)CS | CN(C)C(C=NO)CS + O | -13.0
2-thienyl: O=CC(CS)c1cccs1 | ON=CC(CS)c1cccs1 + O | -12.8
propynyl: CC#CC(C=O)CS | CC#CC(C=NO)CS + O | -12.5
isopropyl: CC(C)C(C=O)CS | CC(C)C(C=NO)CS + O | -12.4
aminomethyl: NCC(C=O)CS | NCC(C=NO)CS + O | -12.3
H: O=CCCS | ON=CCCS + O | -12.3